# Reaction enthalpies from bond strengths (calculated, isolated molecules, 298.15 K, bond dissociation enthalpies in kcal/mol, ±0.6 kcal/mol)

CC(=O)OC(CCO)C(F)F + Cl (hydrogen chloride) → OCCC(Cl)C(F)F + CC(=O)O (acetic acid): ΔH 0.5 kcal/mol
  broken: C-O in CC(=O)OC(CCO)C(F)F 90.5, Cl-H in Cl (hydrogen chloride) 103.0
  formed: C-Cl in OCCC(Cl)C(F)F 83.7, O-H in CC(=O)O (acetic acid) 109.3

CC(=O)OC(CCl)c1ccc(C(F)(F)F)cc1 + Br (hydrogen bromide) → CC(=O)OBr + FC(F)(F)c1ccc(CCCl)cc1: ΔH 33.0 kcal/mol
  broken: O-C in CC(=O)OC(CCl)c1ccc(C(F)(F)F)cc1 76.8, Br-H in Br (hydrogen bromide) 87.2
  formed: O-Br in CC(=O)OBr 42.5, C-H in FC(F)(F)c1ccc(CCCl)cc1 88.5

CC(=O)OC(CCl)c1ccco1 + O (water) → CC(=O)O (acetic acid) + OC(CCl)c1ccco1: ΔH 1.8 kcal/mol
  broken: C-O in CC(=O)OC(CCl)c1ccco1 101.5, O-H in O (water) 118.6
  formed: C-O in CC(=O)O (acetic acid) 109.3, O-H in OC(CCl)c1ccco1 109.0

CC(=O)OC(CN(C)C)c1ccc(C#N)cc1 + OO (hydrogen peroxide) → CN(C)CC(O)c1ccc(C#N)cc1 + CC(=O)OO (peracetic acid): ΔH -4.6 kcal/mol
  broken: C-O in CC(=O)OC(CN(C)C)c1ccc(C#N)cc1 76.7, O-O in OO (hydrogen peroxide) 50.1
  formed: C-O in CN(C)CC(O)c1ccc(C#N)cc1 85.6, O-O in CC(=O)OO (peracetic acid) 45.8

CC(=O)OC(COC(F)(F)F)S(C)=O + CCl (chloromethane) → C (methane) + CC(=O)OC(COC(F)(F)F)S(=O)CCl: ΔH 0.5 kcal/mol
  broken: H-C in CC(=O)OC(COC(F)(F)F)S(C)=O 101.2, C-Cl in CCl (chloromethane) 83.6
  formed: H-C in C (methane) 104.7, C-Cl in CC(=O)OC(COC(F)(F)F)S(=O)CCl 79.6